Reaction thermochemistry, calculated (isolated molecules, 298.15 K, machine-learned potential, ±0.8 kcal/mol)

| reaction | type | reaction enthalpy (kcal/mol) |
| --- | --- | --- |
| CP(CNC(=O)Nc1ccccc1)c1ncc[nH]1 + O -> CP(CNC(=O)O)c1ncc[nH]1 + Nc1ccccc1 | hydrolysis of the C(=O)-N bond | 1.0 |
| CP(CNC(=O)Nc1ccccc1)c1ncc[nH]1 + ClCl -> CP(CNC(=O)Nc1ccc(Cl)cc1)c1ncc[nH]1 + Cl | chlorination of the aromatic ring | -29.4 |
| CP(CNC(=O)Nc1ccccc1)c1ncc[nH]1 + ClCl -> CP(c1ncc[nH]1)C(Cl)NC(=O)Nc1ccccc1 + Cl | chlorination of a saturated carbon | -30.3 |
| CP(CNC(=O)Nc1ccccc1)c1ncc[nH]1 + ClCl -> CP(CNC(=O)Nc1ccccc1)c1ncc(Cl)[nH]1 + Cl | chlorination of the aromatic ring | -25.9 |
| C=CC(CC)NC=COC(F)(F)F + C=CC=C -> C=CC(CC)NC1CC=CCC1OC(F)(F)F | Diels-Alder reaction with 1,3-butadiene | -38.2 |
| C=CC(CC)NC=COC(F)(F)F + [H][H] -> CCC(CC)NC=COC(F)(F)F | hydrogenation of the C=C bond | -28.8 |
| C=CC(CC)NC=COC(F)(F)F + Br -> CCC(CCBr)NC=COC(F)(F)F | addition of hydrogen bromide to the C=C bond | -17.9 |
| C=CC(CC)NC=COC(F)(F)F + BrBr -> C=CC(CC)NC(Br)C(Br)OC(F)(F)F | addition of bromine to the C=C bond | -23.7 |
| COC(=O)C1CCCC1C(=O)OC + C -> COC(=O)C1CCCC1C + COC=O | exchange of groups with methane | 9.1 |
| COC(=O)C1CCCC1C(=O)OC + O -> CO + COC(=O)C1CCCC1C(=O)O | hydrolysis of the C(=O)-O bond | 4.8 |
| COC(=O)C1CCCC1C(=O)OC + ClCl -> COC(=O)C1CCCC1(Cl)C(=O)OC + Cl | chlorination of a saturated carbon | -27.8 |
| COC(=O)C1CCCC1C(=O)OC + ClCl -> COC(=O)C1CC(Cl)CC1C(=O)OC + Cl | chlorination of a saturated carbon | -31.2 |